**Computed enthalpies of homolysis of CC(=O)C1C(=O)NC(=O)C1C (isolated molecules, 298.15 K, ±2 kJ/mol)**

{"bond": "C-C", "radicals_formed": "C[C]=O + CC1[CH]C(=O)NC1=O", "enthalpy_of_homolysis_kj_per_mol": 327}
{"bond": "C-C", "radicals_formed": "CC(=O)C1[CH]C(=O)NC1=O + [CH3]", "enthalpy_of_homolysis_kj_per_mol": 363}
{"bond": "C-C", "radicals_formed": "[CH3] + CC1C(=O)NC(=O)C1[C]=O", "enthalpy_of_homolysis_kj_per_mol": 371}
{"bond": "C-H", "radicals_formed": "CC(=O)[C]1C(=O)NC(=O)C1C + [H]", "enthalpy_of_homolysis_kj_per_mol": 375}
{"bond": "C-H", "radicals_formed": "C[C]1C(=O)NC(=O)C1C(C)=O + [H]", "enthalpy_of_homolysis_kj_per_mol": 382}
{"bond": "C-H", "radicals_formed": "[CH2]C(=O)C1C(=O)NC(=O)C1C + [H]", "enthalpy_of_homolysis_kj_per_mol": 403}
{"bond": "C-H", "radicals_formed": "[CH2]C1C(=O)NC(=O)C1C(C)=O + [H]", "enthalpy_of_homolysis_kj_per_mol": 428}
{"bond": "N-H", "radicals_formed": "CC(=O)C1C(=O)[N]C(=O)C1C + [H]", "enthalpy_of_homolysis_kj_per_mol": 514}